## Tautomeric equilibria, calculated (isolated molecules, 298.15 K, from a machine-learned potential, ±0.4 kcal/mol)

tautomer A,tautomer B,ΔH (A to B) (kcal/mol),ΔG (A to B) (kcal/mol),B at equilibrium (%)
C#CCC(CCC)=NO,C#CCC(CCC)N=O,16.9,16.9,<1